Bond dissociation enthalpies (calculated, isolated molecules, 298.15 K, some bonds left out, ±0.5 kcal/mol)

CC(C)(C)C=CCOO:

| bond | radicals formed | bond dissociation enthalpy (kcal/mol) |
| --- | --- | --- |
| C-C | [CH3] + C[C](C)C=CCOO | 73.0 |
| C-C | C[C](C)C + [CH]=CCOO | 98.9 |
| C-O | [CH2]C=CC(C)(C)C + [O]O | 56.0 |
| O-O | CC(C)(C)C=CC[O] + [OH] | 44.8 |
| C-H | [CH2]C(C)(C)C=CCOO + [H] | 102.7 |
| C-H | CC(C)(C)[C]=CCOO + [H] | 108.5 |
| C-H | CC(C)(C)C=[C]COO + [H] | 109.3 |
| O-H | CC(C)(C)C=CCO[O] + [H] | 85.7 |

CC(C)C=CCOO:

| bond | radicals formed | bond dissociation enthalpy (kcal/mol) |
| --- | --- | --- |
| C-C | [CH3] + C[CH]C=CCOO | 75.2 |
| C-C | C[CH]C + [CH]=CCOO | 100.2 |
| C-O | [CH2]C=CC(C)C + [O]O | 55.7 |
| O-O | CC(C)C=CC[O] + [OH] | 44.8 |
| C-H | [CH2]C(C)C=CCOO + [H] | 102.1 |
| C-H | C[C](C)C=CCOO + [H] | 82.8 |
| C-H | CC(C)[C]=CCOO + [H] | 108.7 |
| C-H | CC(C)C=[C]COO + [H] | 109.7 |
| O-H | CC(C)C=CCO[O] + [H] | 85.8 |

CCC=CCOO:

| bond | radicals formed | bond dissociation enthalpy (kcal/mol) |
| --- | --- | --- |
| C-C | [CH3] + [CH2]C=CCOO | 75.2 |
| C-C | [CH2]C + [CH]=CCOO | 101.2 |
| C-O | [CH2]C=CCC + [O]O | 55.5 |
| O-O | CCC=CC[O] + [OH] | 44.8 |
| C-H | [CH2]CC=CCOO + [H] | 101.7 |
| C-H | C[CH]C=CCOO + [H] | 85.6 |
| C-H | CC[C]=CCOO + [H] | 108.5 |
| C-H | CCC=[C]COO + [H] | 109.8 |
| O-H | CCC=CCO[O] + [H] | 85.8 |

COCC=CCOO:

| bond | radicals formed | bond dissociation enthalpy (kcal/mol) |
| --- | --- | --- |
| C-O | [CH3] + [O]CC=CCOO | 85.7 |
| C-O | C[O] + [CH2]C=CCOO | 71.5 |
| C-C | [CH2]OC + [CH]=CCOO | 99.1 |
| C-O | [CH2]C=CCOC + [O]O | 56.6 |
| O-O | COCC=CC[O] + [OH] | 45.3 |
| C-H | [CH2]OCC=CCOO + [H] | 97.3 |
| C-H | CO[CH]C=CCOO + [H] | 82.3 |
| C-H | COC[C]=CCOO + [H] | 108.0 |
| C-H | COCC=[C]COO + [H] | 108.1 |
| O-H | COCC=CCO[O] + [H] | 87.1 |

CP(C)C=CCOO:

| bond | radicals formed | bond dissociation enthalpy (kcal/mol) |
| --- | --- | --- |
| C-P | [CH3] + C[P]C=CCOO | 71.2 |
| C-P | C[P]C + [CH]=CCOO | 86.1 |
| C-O | [CH2]C=CP(C)C + [O]O | 55.8 |
| O-O | CP(C)C=CC[O] + [OH] | 45.9 |
| C-H | [CH2]P(C)C=CCOO + [H] | 97.9 |
| C-H | CP(C)[C]=CCOO + [H] | 101.7 |
| C-H | CP(C)C=[C]COO + [H] | 105.9 |
| O-H | CP(C)C=CCO[O] + [H] | 87.4 |

CS(=O)C=CCOO:

| bond | radicals formed | bond dissociation enthalpy (kcal/mol) |
| --- | --- | --- |
| C-S | [CH3] + O=[S]C=CCOO | 53.0 |
| C-S | C[S]=O + [CH]=CCOO | 66.4 |
| C-O | [CH2]C=CS(C)=O + [O]O | 55.9 |
| O-O | CS(=O)C=CC[O] + [OH] | 45.0 |
| C-H | [CH2]S(=O)C=CCOO + [H] | 102.3 |
| C-H | CS(=O)[C]=CCOO + [H] | 105.3 |
| C-H | CS(=O)C=[C]COO + [H] | 105.0 |
| O-H | CS(=O)C=CCO[O] + [H] | 87.4 |

N#CCC=CCOO:

| bond | radicals formed | bond dissociation enthalpy (kcal/mol) |
| --- | --- | --- |
| C-C | [C]#N + [CH2]C=CCOO | 105.4 |
| C-C | [CH2]C#N + [CH]=CCOO | 94.4 |
| C-O | [CH2]C=CCC#N + [O]O | 55.3 |
| O-O | N#CCC=CC[O] + [OH] | 43.8 |
| C-H | N#C[CH]C=CCOO + [H] | 81.3 |
| C-H | N#CC[C]=CCOO + [H] | 110.1 |
| C-H | N#CCC=[C]COO + [H] | 109.5 |
| O-H | N#CCC=CCO[O] + [H] | 86.3 |

NC(=O)C=CCOO:

| bond | radicals formed | bond dissociation enthalpy (kcal/mol) |
| --- | --- | --- |
| C-N | [NH2] + O=[C]C=CCOO | 98.6 |
| C-C | N[C]=O + [CH]=CCOO | 99.9 |
| C-O | [CH2]C=CC(N)=O + [O]O | 53.1 |
| O-O | NC(=O)C=CC[O] + [OH] | 43.8 |
| N-H | [NH]C(=O)C=CCOO + [H] | 112.4 |
| C-H | NC(=O)[C]=CCOO + [H] | 106.2 |
| C-H | NC(=O)C=[C]COO + [H] | 106.1 |
| C-H | NC(=O)C=C[CH]OO + [H] | 80.5 |
| O-H | NC(=O)C=CCO[O] + [H] | 86.0 |